## Bonds broken and formed (computed, isolated molecules, 298.15 K, bond dissociation enthalpies in kJ/mol, machine-learned potential, ±3 kJ/mol)

CC(C)CNc1cccc(C2CC2)c1 + chlorine, ClCl -> CC(C)CNc1cc(C2CC2)ccc1Cl + hydrogen chloride, Cl: ΔH -130.7 kJ/mol
  broken: C-H in CC(C)CNc1cccc(C2CC2)c1 471.6, Cl-Cl in chlorine, ClCl 242.0
  formed: C-Cl in CC(C)CNc1cc(C2CC2)ccc1Cl 413.2, H-Cl in hydrogen chloride, Cl 431.1